**Computed conformers (isolated molecules, atoms numbered as in the SMILES, hydrogens last, from a machine-learned potential, ±0.1 kcal/mol)**

**CCCC(=O)NCSC**

conformer	shape	energy above the lowest (kcal/mol)
1	C1-C2-C3-C4 -66°; C2-C3-C4-O5 -34°; C3-C4-N6-C7 -177°; C4-N6-C7-S8 107°; N6-C7-S8-C9 -64°	0.00
2	C1-C2-C3-C4 66°; C2-C3-C4-O5 42°; C3-C4-N6-C7 -172°; C4-N6-C7-S8 102°; N6-C7-S8-C9 -66°	0.14
3	C1-C2-C3-C4 175°; C2-C3-C4-O5 -41°; C3-C4-N6-C7 173°; C4-N6-C7-S8 -103°; N6-C7-S8-C9 66°	0.60
4	C1-C2-C3-C4 -65°; C2-C3-C4-O5 86°; C3-C4-N6-C7 170°; C4-N6-C7-S8 -104°; N6-C7-S8-C9 65°	0.80

**O/C(=C/F)Cc1ccc(Cl)cc1**

conformer	shape	energy above the lowest (kcal/mol)
1	H13-O1-C2-C3 146°; O1-C2-C5-C6 58°; C2-C5-C6-C7 64°	0.00
2	H13-O1-C2-C3 7°; O1-C2-C5-C6 74°; C2-C5-C6-C7 -88°	0.64
3	H13-O1-C2-C3 139°; O1-C2-C5-C6 -80°; C2-C5-C6-C7 57°	2.68
4	H13-O1-C2-C3 6°; O1-C2-C5-C6 -164°; C2-C5-C6-C7 -103°	3.37
5	H13-O1-C2-C3 -178°; O1-C2-C5-C6 180°; C2-C5-C6-C7 90°	4.55

**CC(=O)CC(=O)[S@@](C)=O**

conformer	shape	energy above the lowest (kcal/mol)
1	C1-C2-C4-C5 -146°; C2-C4-C5-O6 -117°; C4-C5-S7-C8 -120°	0.00
2	C1-C2-C4-C5 148°; C2-C4-C5-O6 121°; C4-C5-S7-C8 -121°	1.48
3	C1-C2-C4-C5 51°; C2-C4-C5-O6 87°; C4-C5-S7-C8 -118°	3.25
4	C1-C2-C4-C5 76°; C2-C4-C5-O6 -9°; C4-C5-S7-C8 -116°	3.30

**CS[C@@H]1N[C@@H]1OC(F)(F)F**

conformer	shape	energy above the lowest (kcal/mol)
1	C1-S2-C3-N4 -83°; N4-C5-O6-C7 -172°; C5-O6-C7-F8 -64°	0.00
2	C1-S2-C3-N4 -74°; N4-C5-O6-C7 92°; C5-O6-C7-F8 -59°	0.20
3	C1-S2-C3-N4 -66°; N4-C5-O6-C7 -166°; C5-O6-C7-F8 179°	0.24
4	C1-S2-C3-N4 151°; N4-C5-O6-C7 92°; C5-O6-C7-F8 -179°	0.39
5	C1-S2-C3-N4 172°; N4-C5-O6-C7 -170°; C5-O6-C7-F8 58°	0.44

**CS[C@@H]1N[C@H]1OC(F)(F)F**

conformer	shape	energy above the lowest (kcal/mol)
1	C1-S2-C3-N4 -80°; N4-C5-O6-C7 158°; C5-O6-C7-F8 178°	0.00
2	C1-S2-C3-N4 146°; N4-C5-O6-C7 158°; C5-O6-C7-F8 178°	0.55
3	C1-S2-C3-N4 -64°; N4-C5-O6-C7 163°; C5-O6-C7-F8 -62°	1.25
4	C1-S2-C3-N4 159°; N4-C5-O6-C7 160°; C5-O6-C7-F8 178°	1.63

**CCCCc1nc(/C(C)=N/O)cc(F)c1N(C)CC#N**

conformer	shape	energy above the lowest (kcal/mol)
1	C1-C2-C3-C4 -179°; C2-C3-C4-C5 -57°; C3-C4-C5-N6 101°; N6-C7-C8-C9 -9°; C8-N10-O11-H33 -180°	0.00
2	C1-C2-C3-C4 180°; C2-C3-C4-C5 -178°; C3-C4-C5-N6 90°; N6-C7-C8-C9 2°; C8-N10-O11-H33 180°	0.15
3	C1-C2-C3-C4 179°; C2-C3-C4-C5 -179°; C3-C4-C5-N6 68°; N6-C7-C8-C9 -5°; C8-N10-O11-H33 -180°	0.34
4	C1-C2-C3-C4 61°; C2-C3-C4-C5 54°; C3-C4-C5-N6 -104°; N6-C7-C8-C9 -7°; C8-N10-O11-H33 180°	0.41
5	C1-C2-C3-C4 63°; C2-C3-C4-C5 177°; C3-C4-C5-N6 95°; N6-C7-C8-C9 5°; C8-N10-O11-H33 -180°	0.46